Tautomers (calculated, gas phase, 298.15 K, from a machine-learned potential, ±1.8 kJ/mol):

tautomer A: tautomer B | ΔH (A to B) (kJ/mol) | ΔG (A to B) (kJ/mol) | B at equilibrium (%)
COCC=COC(C)=O: C=C(O)OC=CCOC | 109.0 | 112.3 | <1
COCC=CS: COCCC=S | 1.7 | -0.3 | 53
COP(=O)(C=CCC=O)OC: COP(=O)(C=CC=CO)OC | 13.6 | 12.4 | <1
COc1ccc(C=CCC=O)cc1: COc1ccc(C=CC=CO)cc1 | 12.6 | 14.6 | <1
CS(=O)(=O)C=CCC(=O)O: CS(=O)(=O)C=CC=C(O)O | 72.2 | 72.7 | <1
CS(=O)(=O)C=CCC=O: CS(=O)(=O)C=CC=CO | 7.8 | 9.5 | 2